Calculated conformers of COc1ccc(C[C@H](OC(C)=O)[Si](C)(C)C)cc1 (isolated molecules, atoms numbered as in the SMILES, hydrogens last, from a machine-learned potential, ±0.4 kJ/mol)

conformer: shape, ΔE (kJ/mol)
1: C1-O2-C3-C4 -180°; C5-C6-C7-C8 -113°; C6-C7-C8-O9 -178°; C7-C8-O9-C10 84°; C8-O9-C10-C11 -180°, 0.0
2: C1-O2-C3-C4 1°; C5-C6-C7-C8 -115°; C6-C7-C8-O9 -178°; C7-C8-O9-C10 137°; C8-O9-C10-C11 -179°, 1.3
3: C1-O2-C3-C4 179°; C5-C6-C7-C8 -115°; C6-C7-C8-O9 -178°; C7-C8-O9-C10 136°; C8-O9-C10-C11 -180°, 1.4
4: C1-O2-C3-C4 1°; C5-C6-C7-C8 -83°; C6-C7-C8-O9 -61°; C7-C8-O9-C10 127°; C8-O9-C10-C11 -174°, 1.9
5: C1-O2-C3-C4 180°; C5-C6-C7-C8 -81°; C6-C7-C8-O9 -63°; C7-C8-O9-C10 131°; C8-O9-C10-C11 -176°, 2.3